## Calculated reaction enthalpies from bond strengths (gas phase, 298.15 K, bond dissociation enthalpies in kJ/mol, ±1.9 kJ/mol)

O=C(CCO)SCBr + hydrogen, [H][H] → CSC(=O)CCO + hydrogen bromide, Br: ΔH -70.6 kJ/mol
  broken: C-Br in O=C(CCO)SCBr 259.8, H-H in hydrogen, [H][H] 435.4
  formed: C-H in CSC(=O)CCO 401.1, Br-H in hydrogen bromide, Br 364.7